Calculated positions (Å) and forces (eV/Å, ±0.009), a distorted molecule. Atoms in the order of the SMILES, hydrogens last

CS[C@@H]1COC(=O)[C@@H]1N

Energy above the relaxed shape: 7.694 eV

| atom | x (Å) | y (Å) | z (Å) | Fx (eV/Å) | Fy (eV/Å) | Fz (eV/Å) |
| --- | --- | --- | --- | --- | --- | --- |
| C1 | 2.135 | -0.433 | -1.424 | -0.354 | 2.331 | 3.725 |
| S2 | 0.425 | 0.276 | -1.794 | 1.785 | -3.048 | 2.249 |
| C3 | -0.289 | -0.825 | -0.356 | -1.450 | 8.703 | 0.434 |
| C4 | -1.748 | -0.579 | -0.640 | -0.827 | -5.971 | 9.341 |
| O5 | -2.484 | 0.326 | 0.194 | -2.740 | 3.614 | -1.658 |
| C6 | -1.777 | 1.098 | 1.092 | 6.273 | -13.264 | -7.898 |
| O7 | -1.818 | 2.112 | 1.492 | -2.299 | 9.699 | 4.550 |
| C8 | -0.355 | 0.122 | 0.959 | 1.947 | 2.665 | 2.887 |
| N9 | 0.819 | 0.967 | 1.475 | 1.745 | -7.219 | -18.072 |
| H10 | 2.364 | -1.440 | -1.578 | -0.828 | -1.919 | -0.067 |
| H11 | 2.578 | -0.120 | -0.305 | -1.465 | -0.593 | -3.055 |
| H12 | 2.640 | 0.025 | -2.174 | 2.261 | 1.723 | -1.819 |
| H13 | 0.116 | -1.754 | -0.135 | 0.571 | -1.603 | -0.344 |
| H14 | -1.964 | -0.864 | -1.573 | -2.189 | 0.174 | -3.408 |
| H15 | -2.155 | -1.487 | 0.300 | 0.744 | 0.443 | -3.639 |
| H16 | -0.429 | -0.535 | 1.769 | -0.638 | -1.524 | 1.200 |
| H17 | 1.096 | 1.620 | 0.622 | -0.676 | -1.541 | 2.775 |
| H18 | 0.764 | 1.380 | 2.191 | -1.860 | 7.330 | 12.801 |